**Calculated enthalpies of isomers of C6H10N2O3 (gas phase, 298.15 K, ±0.2 kcal/mol)**

| isomer | ΔH relative to the lowest isomer listed (kcal/mol) |
| --- | --- |
| C=C[C@H](OC/C=C\N)[N+](=O)[O-] | 0.0 |
| C=C[C@H](OC/C=C/N)[N+](=O)[O-] | 1.7 |